Enthalpies of isomers (calculated, gas phase, 298.15 K)

C12H10O2S (±1 kJ/mol)

isomer,ΔH relative to the lowest isomer listed (kJ/mol)
c1ccc(O[C@H]2O[C@@H]2c2cccs2)cc1,0
c1ccc(O[C@H]2O[C@H]2c2cccs2)cc1,2

C7H9FO2S (±0.9 kJ/mol)

isomer,ΔH relative to the lowest isomer listed (kJ/mol)
C=C[C@H](S/C=C/F)C(=O)OC,0
C=C[C@H](S/C=C\F)C(=O)OC,0

C15H27NO (±1.1 kJ/mol)

isomer,ΔH relative to the lowest isomer listed (kJ/mol)
CN(C)[C@H]1CCC[C@]23CCC[C@@H]2CCOC[C@H]13,0
CN(C)[C@H]1CCC[C@]23CCC[C@H]2CCOC[C@H]13,4
CN(C)[C@H]1CCC[C@]23CCC[C@H]2CCOC[C@@H]13,22
CN(C)[C@H]1CCC[C@]23CCC[C@@H]2CCOC[C@@H]13,40

C12H22N2O (±3 kJ/mol)

isomer,ΔH relative to the lowest isomer listed (kJ/mol)
NC(=O)[C@H]1CCCC[C@H]2CCCN[C@@H]2C1,0
C=CC[C@]1(C)C[C@@H]2[C@@H](CNCN2C)CO1,172